Computed bond dissociation enthalpies of CSC1CCC(c2ccccc2)C1 (isolated molecules, 298.15 K, from a machine-learned potential, ±2 kJ/mol)

bond: radicals formed, bond dissociation enthalpy (kJ/mol)
C-S: C[S] + [CH]1CCC(c2ccccc2)C1, 292.0
C-S: [CH3] + [S]C1CCC(c2ccccc2)C1, 307.1
C-H: CSC1CC[C](c2ccccc2)C1 + [H], 347.8
C-H: CS[C]1CCC(c2ccccc2)C1 + [H], 376.6
C-H: [CH2]SC1CCC(c2ccccc2)C1 + [H], 387.8
C-H: CSC1[CH]C(c2ccccc2)CC1 + [H], 396.7
C-H: CSC1[CH]CC(c2ccccc2)C1 + [H], 402.3
C-H: CSC1C[CH]C(c2ccccc2)C1 + [H], 402.6
C-C: CSC1C[CH]CC1 + [c]1ccccc1, 415.0
C-H: CSC1CCC(c2[c]cccc2)C1 + [H], 468.1
C-H: CSC1CCC(c2cc[c]cc2)C1 + [H], 469.9
C-H: CSC1CCC(c2c[c]ccc2)C1 + [H], 470.5